Computed bond lengths and angles of O=C/C=C(/C(=O)O)C1CC1 (gas phase, atoms numbered as in the SMILES, hydrogens last)

bond: length (Å)
O1=C2: 1.213
C2-C3: 1.474
C3=C4: 1.345
C4-C5: 1.494
C5=O6: 1.204
C5-O7: 1.347
C4-C8: 1.486
C8-C9: 1.504
C9-C10: 1.500
C10-C8: 1.504

angle: value (degrees)
O1-C2-C3: 121.7
C2-C3-C4: 124.4
C3-C4-C5: 119.4
C3-C4-C8: 126.2
C5-C4-C8: 114.4
C4-C5-O6: 123.6
C4-C5-O7: 113.7
O6-C5-O7: 122.7
C4-C8-C9: 118.4
C4-C8-C10: 121.8
C9-C8-C10: 59.8
C8-C9-C10: 60.1
C9-C10-C8: 60.1